Conformers, calculated (gas phase, atoms numbered as in the SMILES, hydrogens last, from a machine-learned potential, ±0.1 kcal/mol)

O=C(/C=C\CC1CC1)CC1CC1

conformer	shape	relative energy (kcal/mol)
1	O1-C2-C3-C4 12°; C3-C4-C5-C6 -106°; C4-C5-C6-C7 151°; O1-C2-C9-C10 -9°; C2-C9-C10-C11 -89°	0.00
2	O1-C2-C3-C4 10°; C3-C4-C5-C6 -106°; C4-C5-C6-C7 85°; O1-C2-C9-C10 7°; C2-C9-C10-C11 86°	0.03
3	O1-C2-C3-C4 17°; C3-C4-C5-C6 -108°; C4-C5-C6-C7 153°; O1-C2-C9-C10 -113°; C2-C9-C10-C11 148°	0.18
4	O1-C2-C3-C4 -18°; C3-C4-C5-C6 96°; C4-C5-C6-C7 152°; O1-C2-C9-C10 10°; C2-C9-C10-C11 88°	0.28
5	O1-C2-C3-C4 1°; C3-C4-C5-C6 176°; C4-C5-C6-C7 151°; O1-C2-C9-C10 6°; C2-C9-C10-C11 158°	0.40

CO[C@H]1CSC[C@H]1CC(F)F

conformer	shape	relative energy (kcal/mol)
1	C1-O2-C3-C4 75°; C6-C7-C8-C9 172°; C7-C8-C9-F10 174°	0.00
2	C1-O2-C3-C4 79°; C6-C7-C8-C9 -64°; C7-C8-C9-F10 -61°	0.29
3	C1-O2-C3-C4 172°; C6-C7-C8-C9 -91°; C7-C8-C9-F10 -62°	0.62
4	C1-O2-C3-C4 161°; C6-C7-C8-C9 -176°; C7-C8-C9-F10 171°	0.97
5	C1-O2-C3-C4 70°; C6-C7-C8-C9 -84°; C7-C8-C9-F10 -177°	1.20

O=[N+]([O-])c1nsc(/C=N/c2ccncc2)n1

conformer	shape	relative energy (kcal/mol)
1	O1-N2-C4-N5 2°; S6-C7-C8-N9 -1°; C8-N9-C10-C11 43°	0.00
2	O1-N2-C4-N5 -12°; S6-C7-C8-N9 178°; C8-N9-C10-C11 -47°	5.31